Acidities (computed, isolated molecules, 298.15 K, ±2 kJ/mol)

**CC(=O)NC=CC=CCC(=O)O**

| ion formed | atom | deprotonation enthalpy (kJ/mol) |
| --- | --- | --- |
| CC(=O)NC=CC=CCC(=O)[O-] | O | 1406.6 |
| CC(=O)NC=CC=C[CH-]C(=O)O | C | 1433.5 |
| CC(=O)[N-]C=CC=CCC(=O)O | N | 1442.4 |
| [CH2-]C(=O)NC=CC=CCC(=O)O | C | 1516.4 |

**Cc1cc(CO)nc(C(C)C)n1**

| ion formed | atom | deprotonation enthalpy (kJ/mol) |
| --- | --- | --- |
| Cc1cc(C[O-])nc(C(C)C)n1 | O | 1529.9 |

**COCC(=O)CCO**

| ion formed | atom | deprotonation enthalpy (kJ/mol) |
| --- | --- | --- |
| CO[CH-]C(=O)CCO | C | 1481.2 |
| COCC(=O)[CH-]CO | C | 1486.4 |
| COCC(=O)CC[O-] | O | 1524.5 |

**NCc1ccc(S)c(C(F)(F)F)c1**

| ion formed | atom | deprotonation enthalpy (kJ/mol) |
| --- | --- | --- |
| NCc1ccc([S-])c(C(F)(F)F)c1 | S | 1386.5 |
| [NH-]Cc1ccc(S)c(C(F)(F)F)c1 | N | 1598.9 |

**OCCC=CC=NCCO**

| ion formed | atom | deprotonation enthalpy (kJ/mol) |
| --- | --- | --- |
| [O-]CCC=CC=NCCO | O | 1527.0 |
| [O-]CCN=CC=CCCO | O | 1559.1 |